Bond dissociation enthalpy by substituent (computed, isolated molecules, 298.15 K, from a machine-learned potential, ±0.5 kcal/mol)

| substituent | molecule | product | bond dissociation enthalpy (kcal/mol) |
| --- | --- | --- | --- |
| 2-oxopropyl | C=CC(CCO)OC(=O)CCC(C)=O | C=[C]C(CCO)OC(=O)CCC(C)=O + [H] | 109.6 |
| methylsulfonyl | C=CC(CCO)OC(=O)CS(C)(=O)=O | C=[C]C(CCO)OC(=O)CS(C)(=O)=O + [H] | 109.8 |
| H | C=CC(CCO)OC(C)=O | C=[C]C(CCO)OC(C)=O + [H] | 109.9 |
| 4-cyanophenyl | C=CC(CCO)OC(=O)Cc1ccc(C#N)cc1 | C=[C]C(CCO)OC(=O)Cc1ccc(C#N)cc1 + [H] | 109.9 |
| 4-methoxyphenyl | C=CC(CCO)OC(=O)Cc1ccc(OC)cc1 | C=[C]C(CCO)OC(=O)Cc1ccc(OC)cc1 + [H] | 109.9 |
| hydroxy | C=CC(CCO)OC(=O)CO | C=[C]C(CCO)OC(=O)CO + [H] | 110.1 |

| substituent | molecule | product | bond dissociation enthalpy (kcal/mol) |
| --- | --- | --- | --- |
| methoxy | COCC(=O)OCN | COCC(=O)O[CH]N + [H] | 96.6 |
| isopropyl | CC(C)CC(=O)OCN | CC(C)CC(=O)O[CH]N + [H] | 96.8 |
| mercapto | NCOC(=O)CS | N[CH]OC(=O)CS + [H] | 96.8 |
| hydroxy | NCOC(=O)CO | N[CH]OC(=O)CO + [H] | 96.9 |
| acetamido | CC(=O)NCC(=O)OCN | CC(=O)NCC(=O)O[CH]N + [H] | 97.0 |
| phenyl | NCOC(=O)Cc1ccccc1 | N[CH]OC(=O)Cc1ccccc1 + [H] | 97.0 |
| hydroxymethyl | NCOC(=O)CCO | N[CH]OC(=O)CCO + [H] | 97.1 |
| formyl | NCOC(=O)CC=O | N[CH]OC(=O)CC=O + [H] | 97.2 |

| substituent | molecule | product | bond dissociation enthalpy (kcal/mol) |
| --- | --- | --- | --- |
| acetamido | CC(=O)NC1CN(F)CCO1 | CC(=O)NC1CN(F)C[CH]O1 + [H] | 96.4 |
| isopropyl | CC(C)C1CN(F)CCO1 | CC(C)C1CN(F)C[CH]O1 + [H] | 97.3 |
| ethyl | CCC1CN(F)CCO1 | CCC1CN(F)C[CH]O1 + [H] | 97.3 |
| methoxy | COC1CN(F)CCO1 | COC1CN(F)C[CH]O1 + [H] | 97.7 |
| methylsulfonyl | CS(=O)(=O)C1CN(F)CCO1 | CS(=O)(=O)C1CN(F)C[CH]O1 + [H] | 97.9 |
| acetoxy | CC(=O)OC1CN(F)CCO1 | CC(=O)OC1CN(F)C[CH]O1 + [H] | 98.0 |
| cyano | N#CC1CN(F)CCO1 | N#CC1CN(F)C[CH]O1 + [H] | 98.0 |
| methyl | CC1CN(F)CCO1 | CC1CN(F)C[CH]O1 + [H] | 98.3 |